# Calculated reaction enthalpies from bond strengths (gas phase, 298.15 K, bond dissociation enthalpies in kJ/mol, ±2 kJ/mol)

C=CC(C=O)CC(=O)O + chloromethane (CCl) → C=CC(C=O)CC(=O)OC + hydrogen chloride (Cl); broken O-H in C=CC(C=O)CC(=O)O 462.5, C-Cl in chloromethane (CCl) 349.7; formed O-C in C=CC(C=O)CC(=O)OC 371.3, H-Cl in hydrogen chloride (Cl) 431.1; ΔH 812.2 - 802.4 = 9.8 kJ/mol